Conformers, computed (isolated molecules, atoms numbered as in the SMILES, hydrogens last, machine-learned potential, ±0.4 kJ/mol):

C[C@@](CF)(c1cc(NO)n[nH]1)[C@H](Cl)Oc1ccccn1

conformer	shape	relative energy (kJ/mol)
1	C1-C2-C3-F4 -176°; C1-C2-C5-C6 26°; C6-C7-N8-O9 -49°; C7-N8-O9-H28 127°; C1-C2-C12-Cl13 60°	0.00
2	C1-C2-C3-F4 -175°; C1-C2-C5-C6 -168°; C6-C7-N8-O9 -52°; C7-N8-O9-H28 125°; C1-C2-C12-Cl13 60°	3.34
3	C1-C2-C3-F4 -61°; C1-C2-C5-C6 -172°; C6-C7-N8-O9 52°; C7-N8-O9-H28 -127°; C1-C2-C12-Cl13 -65°	3.72
4	C1-C2-C3-F4 61°; C1-C2-C5-C6 83°; C6-C7-N8-O9 -51°; C7-N8-O9-H28 127°; C1-C2-C12-Cl13 68°	6.76
5	C1-C2-C3-F4 -176°; C1-C2-C5-C6 25°; C6-C7-N8-O9 176°; C7-N8-O9-H28 -13°; C1-C2-C12-Cl13 61°; hydrogen bond O9-H···N10 2.02 Å	7.91

C=C/C=C(/CC#N)C(=O)CCO

conformer	shape	relative energy (kJ/mol)
1	C1-C2-C3-C4 180°; C3-C4-C5-C6 -118°; C3-C4-C8-O9 21°; C4-C8-C10-C11 173°; C8-C10-C11-O12 65°; hydrogen bond O12-H···O9 2.15 Å	0.00
2	C1-C2-C3-C4 178°; C3-C4-C5-C6 4°; C3-C4-C8-O9 127°; C4-C8-C10-C11 170°; C8-C10-C11-O12 -61°	0.30
3	C1-C2-C3-C4 178°; C3-C4-C5-C6 128°; C3-C4-C8-O9 142°; C4-C8-C10-C11 -113°; C8-C10-C11-O12 72°; hydrogen bond O12-H···N7 2.26 Å	2.44
4	C1-C2-C3-C4 179°; C3-C4-C5-C6 1°; C3-C4-C8-O9 135°; C4-C8-C10-C11 -113°; C8-C10-C11-O12 61°	2.71
5	C1-C2-C3-C4 177°; C3-C4-C5-C6 119°; C3-C4-C8-O9 122°; C4-C8-C10-C11 166°; C8-C10-C11-O12 66°; hydrogen bond O12-H···O9 2.13 Å	3.85

COC(=O)/C=C\C=N/B(O)O

conformer	shape	relative energy (kJ/mol)
1	C1-O2-C3-O4 0°; O2-C3-C5-C6 179°; C5-C6-C7-N8 176°; C7-N8-B9-O10 -109°; N8-B9-O10-H18 0°	0.00
2	C1-O2-C3-O4 0°; O2-C3-C5-C6 179°; C5-C6-C7-N8 -180°; C7-N8-B9-O10 -93°; N8-B9-O10-H18 2°	4.32
3	C1-O2-C3-O4 0°; O2-C3-C5-C6 5°; C5-C6-C7-N8 180°; C7-N8-B9-O10 94°; N8-B9-O10-H18 -2°	10.53
4	C1-O2-C3-O4 0°; O2-C3-C5-C6 -178°; C5-C6-C7-N8 -180°; C7-N8-B9-O10 -92°; N8-B9-O10-H18 -172°	16.57